**Proton affinities (computed, gas phase, 298.15 K, from a machine-learned potential, ±0.5 kcal/mol)**

COC(=O)c1cc2ccc([N+](=O)[O-])cc2o1

{"ion_formed": "COC(=[OH+])c1cc2ccc([N+](=O)[O-])cc2o1", "atom": "O", "proton_affinity_kcal_per_mol": 198.2}
{"ion_formed": "C[OH+]C(=O)c1cc2ccc([N+](=O)[O-])cc2o1", "atom": "O", "proton_affinity_kcal_per_mol": 176.9}

CC(=O)Oc1c[nH]c(Br)n1

{"ion_formed": "CC(=O)Oc1c[nH]c(Br)[nH+]1", "atom": "N", "proton_affinity_kcal_per_mol": 221.3}
{"ion_formed": "CC(=[OH+])Oc1c[nH]c(Br)n1", "atom": "O", "proton_affinity_kcal_per_mol": 210.3}

C#Cc1ccncc1C=O

{"ion_formed": "C#Cc1cc[nH+]cc1C=O", "atom": "N", "proton_affinity_kcal_per_mol": 217.5}
{"ion_formed": "C#Cc1ccncc1C=[OH+]", "atom": "O", "proton_affinity_kcal_per_mol": 198.9}

CCC(=O)C=CCC#N

{"ion_formed": "CCC(=[OH+])C=CCC#N", "atom": "O", "proton_affinity_kcal_per_mol": 199.7}
{"ion_formed": "CCC(=O)C=CCC#[NH+]", "atom": "N", "proton_affinity_kcal_per_mol": 195.6}